Computed bond dissociation enthalpies of Cc1cccc(C(=O)NCC=O)c1 (gas phase, 298.15 K, ±2 kJ/mol):

bond: radicals formed, bond dissociation enthalpy (kJ/mol)
- C-H: Cc1c[c]cc(C(=O)NCC=O)c1 + hydrogen atom ([H]), 472
- C-H: Cc1[c]ccc(C(=O)NCC=O)c1 + hydrogen atom ([H]), 472
- C-H: Cc1cc[c]c(C(=O)NCC=O)c1 + hydrogen atom ([H]), 466
- C-H: Cc1[c]c(C(=O)NCC=O)ccc1 + hydrogen atom ([H]), 464
- N-H: Cc1cccc(C(=O)[N]CC=O)c1 + hydrogen atom ([H]), 455
- C-C: methyl radical ([CH3]) + O=CCNC(=O)c1c[c]ccc1, 433
- C-C: Cc1c[c]ccc1 + O=[C]NCC=O, 428
- C-N: Cc1cccc([C]=O)c1 + [NH]CC=O, 407
- C-H: Cc1cccc(C(=O)NC[C]=O)c1 + hydrogen atom ([H]), 382
- C-H: [CH2]c1cccc(C(=O)NCC=O)c1 + hydrogen atom ([H]), 376
- C-N: Cc1cccc(C([NH])=O)c1 + [CH2]C=O, 370
- C-H: Cc1cccc(C(=O)N[CH]C=O)c1 + hydrogen atom ([H]), 332
- C-C: [CH2]NC(=O)c1cccc(C)c1 + formyl radical ([CH]=O), 325